## Computed geometry and vibrations (gas phase, Å, at the energy minimum)

### CC(=O)N/C(=N/O)[C@]12c3nnsc3C[C@]1(C)O[C@]2(C#N)[N+](=O)[O-], C11H10N6O5S

Vibrational wavenumbers, cm⁻¹: 22, 41, 50, 67, 86, 98, 102, 130, 149, 152, 164, 171, 177, 190, 206, 236, 266, 297, 315, 321, 344, 365, 393, 404, 431, 454, 478, 479, 496, 508, 517, 534, 551, 554, 588, 623, 633, 654, 664, 695, 709, 767, 792, 814, 834, 855, 885, 924, 936, 959, 986, 1018, 1028, 1032, 1059, 1070, 1081, 1114, 1130, 1170, 1194, 1207, 1250, 1263, 1265, 1297, 1321, 1362, 1391, 1402, 1410, 1411, 1430, 1474, 1484, 1490, 1494, 1500, 1522, 1646, 1676, 1769, 2293, 3059, 3062, 3103, 3139, 3141, 3172, 3175, 3183, 3557, 3837
Zero-point energy: 6.122 eV
Entropy at 298.15 K (vibrations below 60 cm^-1 counted as 60): 624.8 J/(mol K)
Rotational constants (GHz): 0.316, 0.276, 0.205

33
CC(=O)N/C(=N/O)[C@]12c3nnsc3C[C@]1(C)O[C@]2(C#N)[N+](=O)[O-]
N 0.2607 -0.8642 2.0313
H -0.3507 -1.1729 -3.1500
O -1.9044 -0.1921 -1.1735
C 0.7159 1.8557 3.0192
C -1.3734 -2.5311 -1.6702
H -1.0858 0.3808 -3.5201
C -0.5249 0.2832 -1.4933
C -0.6163 1.9272 2.3268
C 1.5867 0.8607 -1.0651
O -2.9233 -1.1837 1.0049
H -0.0199 2.1922 -0.4288
H 0.6705 1.1282 3.8258
H 0.2788 2.2221 -2.1811
N 2.6308 -1.1607 -0.6022
O -1.4317 2.7945 2.5513
N -2.0978 -1.9261 0.5175
O -1.7816 -3.0359 0.8918
S 3.2233 1.1747 -1.2505
N -0.8915 0.9906 1.3393
C 1.4689 -0.4810 -0.7070
C -0.2920 -0.1087 -2.9547
H 0.6658 0.2499 -3.3209
H -1.8084 1.0826 0.9227
C -1.3423 -1.4173 -0.7195
H 1.5117 1.5473 2.3436
N -1.4043 -3.4080 -2.4224
H 0.9217 2.8394 3.4280
O 0.9743 -1.9672 1.5773
H 1.2090 -2.4214 2.3903
C 0.0000 -0.6519 -0.4026
C -0.1912 -0.1758 1.0502
C 0.2631 1.5994 -1.2903
N 3.6584 -0.4303 -0.8679

### CC(=O)N/C(=N/O)[C@]12c3nnsc3C[C@@]1(C)O[C@@]2(C#N)[N+](=O)[O-], C11H10N6O5S

Vibrational wavenumbers, cm⁻¹: 20, 54, 57, 60, 69, 73, 98, 113, 123, 140, 152, 153, 171, 195, 212, 220, 258, 276, 290, 325, 334, 344, 359, 382, 415, 416, 448, 481, 489, 493, 516, 523, 546, 555, 562, 596, 622, 661, 687, 707, 714, 768, 795, 829, 849, 880, 890, 939, 949, 977, 993, 1009, 1032, 1040, 1061, 1092, 1121, 1149, 1183, 1189, 1230, 1243, 1251, 1267, 1296, 1324, 1352, 1376, 1399, 1403, 1414, 1425, 1462, 1478, 1492, 1495, 1498, 1517, 1525, 1646, 1698, 1794, 2290, 3050, 3054, 3070, 3122, 3128, 3132, 3157, 3172, 3594, 3835
Zero-point energy: 6.127 eV
Entropy at 298.15 K (vibrations below 60 cm^-1 counted as 60): 638.9 J/(mol K)
Rotational constants (GHz): 0.411, 0.230, 0.206

33
CC(=O)N/C(=N/O)[C@]12c3nnsc3C[C@@]1(C)O[C@@]2(C#N)[N+](=O)[O-]
O 0.4063 -3.0135 -0.3280
H 0.5176 1.9537 2.9112
C 0.9512 0.9931 2.6358
N -1.2619 -0.4005 -1.5790
C -0.0081 -0.1256 0.5643
O 2.1090 -0.1611 0.8128
O -1.6284 1.8564 1.0880
N -1.5783 -1.9531 3.3097
H -2.3347 2.5031 1.1587
C 1.0907 0.8664 1.1151
H 0.5983 2.8606 0.5436
N 1.9110 -0.7005 -2.5034
N 1.1852 -2.3757 0.3632
H -1.1994 -1.4062 -1.5448
C 1.5669 -0.8014 -1.4044
C -0.5008 -0.7239 1.8454
C -1.1046 0.2896 -0.3747
S -0.6436 -0.9101 4.2901
O -1.0010 1.4165 -2.9272
H -1.5338 -0.1883 -4.8606
C 1.3802 2.1295 0.3573
H 1.4328 1.9428 -0.7145
H 1.9342 0.9000 3.0961
O 1.8623 -2.7767 1.2784
H -0.1955 -1.1034 -4.1543
N -1.9391 1.2235 -0.1217
C -1.2043 -0.7287 -3.9800
H -1.8642 -1.5723 -3.7887
H 2.3383 2.5299 0.6874
C -1.1561 0.2248 -2.8187
C 1.2289 -0.8884 0.0234
N -1.3884 -1.7236 2.0596
C 0.0291 -0.1373 2.9599

### CC(=O)O[C@H](CBr)Cc1ccccc1, C11H13BrO2

Vibrational wavenumbers, cm⁻¹: 28, 41, 45, 53, 71, 89, 131, 163, 195, 250, 271, 360, 378, 412, 447, 508, 520, 600, 609, 629, 643, 676, 713, 763, 824, 850, 862, 890, 932, 950, 980, 990, 1007, 1019, 1020, 1050, 1064, 1074, 1097, 1139, 1162, 1175, 1200, 1232, 1237, 1277, 1289, 1324, 1333, 1361, 1385, 1388, 1415, 1475, 1481, 1487, 1488, 1497, 1534, 1633, 1655, 1796, 3054, 3060, 3067, 3113, 3114, 3142, 3166, 3176, 3183, 3187, 3188, 3197, 3208
Zero-point energy: 5.952 eV
Entropy at 298.15 K (vibrations below 60 cm^-1 counted as 60): 510.3 J/(mol K)
Rotational constants (GHz): 0.735, 0.324, 0.246

27
CC(=O)O[C@H](CBr)Cc1ccccc1
H -0.0804 0.3794 -2.5535
C 4.0054 0.9320 2.0615
H 3.8309 0.3836 2.9852
H -0.0223 1.6862 2.0070
O 2.2709 2.3859 1.2379
H -2.2239 0.6206 -3.7474
C 0.7257 0.3455 0.4979
C -0.3079 0.7601 1.5232
C -3.2512 -1.3422 -1.1873
C 0.4096 -0.9477 -0.2379
C -0.9707 -0.0992 -2.1639
H 0.7983 1.1734 -0.2118
H 1.2347 -1.1460 -0.9227
H 0.3742 -1.7636 0.4831
C -2.1777 0.0361 -2.8394
H -4.2622 -0.4811 -2.8744
C -0.8894 -0.8514 -0.9908
O 2.0127 0.1545 1.1043
H -1.9901 -2.0546 0.3995
C -3.3229 -0.5845 -2.3503
Br -0.5242 -0.5498 2.9445
H 4.5544 1.8436 2.2665
C -2.0417 -1.4719 -0.5112
H -1.2815 0.8626 1.0540
C 2.6894 1.2735 1.4328
H 4.5751 0.2866 1.3968
H -4.1354 -1.8315 -0.8038

### C=C[C@H](O)COCOc1ncn[nH]1, C7H11N3O3

Vibrational wavenumbers, cm⁻¹: 28, 60, 80, 89, 127, 143, 179, 220, 294, 328, 341, 370, 393, 418, 437, 613, 662, 675, 685, 738, 758, 798, 855, 899, 946, 961, 967, 977, 1021, 1027, 1056, 1073, 1118, 1129, 1147, 1181, 1206, 1228, 1253, 1292, 1304, 1309, 1324, 1349, 1352, 1403, 1419, 1436, 1470, 1476, 1509, 1520, 1528, 1620, 1692, 3021, 3033, 3061, 3086, 3136, 3144, 3184, 3240, 3272, 3499, 3835
Zero-point energy: 5.269 eV
Entropy at 298.15 K (vibrations below 60 cm^-1 counted as 60): 464.4 J/(mol K)
Rotational constants (GHz): 1.658, 0.459, 0.394

24
C=C[C@H](O)COCOc1ncn[nH]1
O -0.9735 -1.4664 -0.3136
N -2.0895 0.9256 2.5775
H 2.7097 1.0483 0.5466
C 0.1008 1.0028 2.3926
H -0.1815 -2.2346 -3.8575
H 2.1220 -0.7533 -1.2407
H 1.4152 2.2953 0.6544
H 0.3902 -2.3800 -1.5786
H -2.1106 2.3070 4.1513
C -0.4774 -1.2044 -3.7057
C -0.4016 -0.6357 -2.5036
N -0.1684 1.8387 3.3684
O 1.3316 0.6854 1.9429
H -0.8266 -0.6566 -4.5685
C 1.2369 -0.7026 -0.6011
H 1.4375 -1.2229 0.3376
H -1.7776 -1.7414 -0.7601
O 0.8959 0.6536 -0.3500
N -1.0162 0.4449 1.9058
C 1.6423 1.2318 0.6682
C 0.0700 -1.3737 -1.2907
H -1.1074 -0.2060 1.1337
H -0.6962 0.3946 -2.3504
C -1.5255 1.7498 3.4415

### O=C(O)Cc1cccc(/C=C\S)c1, C10H10O2S

Vibrational wavenumbers, cm⁻¹: 34, 48, 54, 66, 128, 178, 228, 262, 333, 349, 381, 416, 469, 475, 512, 556, 589, 646, 663, 681, 704, 717, 727, 773, 824, 884, 918, 929, 955, 956, 972, 993, 1003, 1018, 1111, 1157, 1175, 1187, 1214, 1232, 1259, 1306, 1336, 1348, 1401, 1412, 1461, 1474, 1521, 1627, 1651, 1658, 1814, 2687, 3048, 3110, 3156, 3175, 3182, 3183, 3185, 3202, 3768
Zero-point energy: 4.803 eV
Entropy at 298.15 K (vibrations below 60 cm^-1 counted as 60): 466.2 J/(mol K)
Rotational constants (GHz): 0.850, 0.552, 0.354

23
O=C(O)Cc1cccc(/C=C\S)c1
O -0.4945 0.4906 2.5453
C 0.4897 -2.1702 -1.3550
C 1.7160 1.3620 -1.7361
H 2.0426 1.3662 -2.7693
H -2.1932 0.2967 4.0367
H -2.7660 0.1589 0.5953
C -0.1793 0.3613 -0.4492
H -2.5598 -1.4809 1.1592
S 1.9595 2.6809 0.7400
H -1.1195 -2.8723 -0.1150
C -2.0258 -0.5500 0.9749
H 2.7487 3.1500 -1.4332
C 1.2189 -1.0693 -1.7779
H 0.7465 -3.1571 -1.7132
H -0.4614 1.3520 -0.1186
O -2.5419 -0.1005 3.2286
C 2.1479 2.3774 -0.9716
C -0.5632 -2.0097 -0.4577
C -0.9060 -0.7405 -0.0047
H 2.0476 -1.1968 -2.4617
C 0.9069 0.2128 -1.3107
H 1.3517 1.5391 1.0893
C -1.5653 -0.0006 2.3047